Vibrations (computed, isolated molecules, harmonic)

C[Si](C)(C)ON[C@H]1C[C@H]2CCC[C@@H]2CS1, C11H23NOSSi

Frequencies (harmonic, cm-1): 30, 31, 45, 61, 79, 131, 132, 141, 152, 164, 167, 190, 201, 219, 239, 253, 280, 298, 314, 351, 361, 436, 486, 539, 602, 622, 632, 668, 677, 695, 701, 756, 761, 765, 776, 788, 803, 867, 869, 873, 897, 900, 915, 930, 976, 989, 1022, 1064, 1068, 1076, 1094, 1119, 1138, 1152, 1158, 1190, 1220, 1244, 1260, 1275, 1284, 1285, 1288, 1294, 1296, 1303, 1327, 1328, 1337, 1354, 1365, 1398, 1412, 1454, 1461, 1462, 1467, 1468, 1473, 1475, 1481, 1482, 1494, 1500, 1521, 2976, 3009, 3016, 3027, 3029, 3030, 3032, 3038, 3040, 3055, 3066, 3071, 3090, 3095, 3099, 3108, 3110, 3114, 3117, 3117, 3121, 3122, 3454
Zero-point energy: 207.0 kcal/mol
Entropy at 298.15 K (vibrations below 60 cm^-1 counted as 60): 579.4 J/(mol K)
Rotational constants (GHz): 1.131, 0.211, 0.195

C[Si](C)(C)ON[C@H]1C[C@@H]2CCC[C@H]2CS1, C11H23NOSSi

Frequencies (harmonic, cm-1): 24, 44, 50, 64, 98, 107, 135, 155, 161, 174, 183, 194, 208, 218, 250, 266, 301, 302, 334, 347, 372, 414, 484, 521, 618, 624, 650, 675, 692, 699, 722, 753, 763, 770, 780, 790, 809, 864, 867, 868, 894, 906, 918, 932, 950, 980, 997, 1025, 1062, 1078, 1091, 1121, 1132, 1148, 1175, 1195, 1227, 1234, 1257, 1272, 1284, 1285, 1288, 1294, 1300, 1316, 1327, 1336, 1342, 1354, 1365, 1399, 1415, 1450, 1454, 1460, 1462, 1466, 1468, 1474, 1479, 1482, 1493, 1500, 1521, 3004, 3020, 3027, 3029, 3029, 3031, 3035, 3037, 3042, 3048, 3065, 3082, 3087, 3095, 3104, 3106, 3110, 3113, 3115, 3117, 3120, 3124, 3461
Zero-point energy: 207.2 kcal/mol
Entropy at 298.15 K (vibrations below 60 cm^-1 counted as 60): 573.4 J/(mol K)
Rotational constants (GHz): 0.718, 0.303, 0.251